## Effects of one substituent (computed, isolated molecules, 298.15 K, machine-learned potential, ±0.5 kcal/mol)

### Bond dissociation enthalpy

substituent: molecule | product | bond dissociation enthalpy (kcal/mol)
trimethylsilyl: CO[SiH2][Si](C)(C)C | [CH2]O[SiH2][Si](C)(C)C + [H] | 96.5
amino: CO[SiH2]N | [CH2]O[SiH2]N + [H] | 96.5
ethyl: CC[SiH2]OC | [CH2]O[SiH2]CC + [H] | 96.5
cyclobutyl: CO[SiH2]C1CCC1 | [CH2]O[SiH2]C1CCC1 + [H] | 96.6
isopropyl: CO[SiH2]C(C)C | [CH2]O[SiH2]C(C)C + [H] | 96.6
benzyl: CO[SiH2]Cc1ccccc1 | [CH2]O[SiH2]Cc1ccccc1 + [H] | 96.9
2-furyl: CO[SiH2]c1ccco1 | [CH2]O[SiH2]c1ccco1 + [H] | 96.9
trifluoromethoxy: CO[SiH2]OC(F)(F)F | [CH2]O[SiH2]OC(F)(F)F + [H] | 97.2
methoxycarbonyl: CO[SiH2]C(=O)OC | [CH2]O[SiH2]C(=O)OC + [H] | 97.7
acetoxy: CO[SiH2]OC(C)=O | [CH2]O[SiH2]OC(C)=O + [H] | 97.8
carboxy: CO[SiH2]C(=O)O | [CH2]O[SiH2]C(=O)O + [H] | 97.9
difluoromethyl: CO[SiH2]C(F)F | [CH2]O[SiH2]C(F)F + [H] | 98.0

### Deprotonation enthalpy

substituent: molecule | product | deprotonation enthalpy (kcal/mol)
methylsulfonyl: CN(C[N+](=O)[O-])C(=O)CS(C)(=O)=O | CN([CH-][N+](=O)[O-])C(=O)CS(C)(=O)=O | 335.7
carbamoyl: CN(C[N+](=O)[O-])C(=O)CC(N)=O | CN([CH-][N+](=O)[O-])C(=O)CC(N)=O | 338.3
hydroxymethyl: CN(C[N+](=O)[O-])C(=O)CCO | CN([CH-][N+](=O)[O-])C(=O)CCO | 339.3
acetoxy: CC(=O)OCC(=O)N(C)C[N+](=O)[O-] | CC(=O)OCC(=O)N(C)[CH-][N+](=O)[O-] | 339.7
acetyl: CC(=O)CC(=O)N(C)C[N+](=O)[O-] | CC(=O)CC(=O)N(C)[CH-][N+](=O)[O-] | 339.7
hydroxy: CN(C[N+](=O)[O-])C(=O)CO | CN([CH-][N+](=O)[O-])C(=O)CO | 339.9
methoxycarbonyl: COC(=O)CC(=O)N(C)C[N+](=O)[O-] | COC(=O)CC(=O)N(C)[CH-][N+](=O)[O-] | 340.9
ethynyl: C#CCC(=O)N(C)C[N+](=O)[O-] | C#CCC(=O)N(C)[CH-][N+](=O)[O-] | 341.8
methoxy: COCC(=O)N(C)C[N+](=O)[O-] | COCC(=O)N(C)[CH-][N+](=O)[O-] | 343.0
tert-butyl: CN(C[N+](=O)[O-])C(=O)CC(C)(C)C | CN([CH-][N+](=O)[O-])C(=O)CC(C)(C)C | 344.0
cyclopropyl: CN(C[N+](=O)[O-])C(=O)CC1CC1 | CN([CH-][N+](=O)[O-])C(=O)CC1CC1 | 344.3
methyl: CCC(=O)N(C)C[N+](=O)[O-] | CCC(=O)N(C)[CH-][N+](=O)[O-] | 345.0